Calculated positions (Å), relaxed molecules. Atoms in no particular order

27
C11H9N3O3S
H -0.759 -3.787 2.227
C -2.177 0.279 2.304
C 1.698 0.465 -2.434
O 2.712 1.350 -4.783
H -1.216 2.508 -0.918
O 1.338 3.023 -4.867
C -0.528 0.324 0.591
H 1.496 -0.803 -0.711
C -0.413 1.923 -1.341
H -0.211 -4.355 3.829
C -1.743 0.790 1.089
N 0.170 -0.600 1.270
C 1.197 1.594 -3.064
C -0.612 -3.514 3.269
N -1.483 -0.632 2.989
C 1.126 0.065 -1.236
C -0.352 -1.019 2.404
H -1.528 -3.148 3.725
C 0.153 2.336 -2.537
H -0.194 3.215 -3.057
O 1.766 -2.647 2.501
H -3.110 0.606 2.744
C 0.063 0.786 -0.684
N 1.796 2.022 -4.335
H -2.343 1.514 0.559
S 0.639 -2.218 3.345
H 2.516 -0.079 -2.880

Bonds of each atom but hydrogen, with their lengths:
C2: C11 1.388, N15 1.334, H22 1.082
C3: C13 1.387, C16 1.387, H27 1.079
O4: N24 1.221
O6: N24 1.223
C7: C11 1.393, N12 1.342, C23 1.479
C9: H5 1.080, C19 1.386, C23 1.397
C11: C2 1.388, C7 1.393, H25 1.079
N12: C7 1.342, C17 1.317
C13: C3 1.387, C19 1.385, N24 1.469
C14: H1 1.087, H10 1.087, H18 1.087, S26 1.803
N15: C2 1.334, C17 1.331
C16: C3 1.387, H8 1.080, C23 1.398
C17: N12 1.317, N15 1.331, S26 1.818
C19: C9 1.386, C13 1.385, H20 1.079
O21: S26 1.472
C23: C7 1.479, C9 1.397, C16 1.398
N24: O4 1.221, O6 1.223, C13 1.469
S26: C14 1.803, C17 1.818, O21 1.472

Double bonds: O6=N24, O21=S26
Aromatic bonds: C2:C11, C2:N15, C3:C13, C3:C16, C7:C11, C7:N12, C9:C19, C9:C23, N12:C17, C13:C19, N15:C17, C16:C23

SMILES: C[S@@](=O)c1nccc(-c2ccc([N+](=O)[O-])cc2)n1

Atoms in the order of the SMILES: C14, S26, O21, C17, N15, C2, C11, C7, C23, C9, C19, C13, N24, O6, O4, C3, C16, N12

10
C2H5NOS
H 0.410 -1.181 -1.792
H -0.554 -1.256 1.332
H -0.600 1.213 1.182
S 0.571 -1.842 -0.641
H 1.081 0.653 0.912
C -0.488 -0.768 0.362
H -1.488 -0.735 -0.064
N 0.002 1.331 -0.778
C 0.061 0.635 0.531
O 1.005 1.947 -1.042

Bonds of each atom but hydrogen, with their lengths:
S4: H1 1.337, C6 1.811
C6: H2 1.088, S4 1.811, H7 1.087, C9 1.516
N8: C9 1.484, O10 1.206
C9: H3 1.093, H5 1.089, C6 1.516, N8 1.484
O10: N8 1.206

Double bond: N8=O10

SMILES: O=NCCS

Atoms in the order of the SMILES: O10, N8, C9, C6, S4

16
C7H7NO
N -0.231 0.969 -0.709
H 2.498 -0.410 3.075
C 0.241 -0.148 -0.317
O 2.882 -2.389 3.032
C 2.377 -1.388 2.576
H -0.569 1.631 -2.639
H 1.432 -2.311 0.835
H -4.524 2.028 -1.240
C 1.574 -1.368 1.347
C -2.396 1.376 -1.659
H -1.044 -0.055 -2.388
H 1.204 0.710 1.422
C 1.047 -0.221 0.893
C -3.528 1.719 -1.437
H 0.061 -1.082 -0.859
C -1.026 0.940 -1.929

Bonds of each atom but hydrogen, with their lengths:
N1: C3 1.274, C16 1.456
C3: N1 1.274, C13 1.456, H15 1.095
O4: C5 1.210
C5: H2 1.105, O4 1.210, C9 1.468
C9: C5 1.468, H7 1.082, C13 1.341
C10: C14 1.203, C16 1.463
C13: C3 1.456, C9 1.341, H12 1.082
C14: H8 1.061, C10 1.203
C16: N1 1.456, H6 1.091, C10 1.463, H11 1.096

Double bonds: N1=C3, O4=C5, C9=C13
Triple bond: C10#C14

N1=C3 E: C16 and C13 on opposite sides
C13=C9 E: C3 and C5 on opposite sides

SMILES: C#CC/N=C/C=C/C=O

Atoms in the order of the SMILES: C14, C10, C16, N1, C3, C13, C9, C5, O4